# Conformers of COc1cc(Oc2cc3cc[nH]c3cn2)ccc1C(C)(C)C, computed (gas phase, atoms numbered as in the SMILES, hydrogens last, machine-learned potential, ±0.1 kcal/mol)

conformer  shape                                                                       relative energy (kcal/mol)
1          C1-O2-C3-C4 0°; C4-C5-O6-C7 -43°; C5-O6-C7-C8 147°; C17-C18-C19-C20 0°      0.00
2          C1-O2-C3-C4 0°; C4-C5-O6-C7 58°; C5-O6-C7-C8 -163°; C17-C18-C19-C20 119°    0.06
3          C1-O2-C3-C4 -1°; C4-C5-O6-C7 149°; C5-O6-C7-C8 135°; C17-C18-C19-C20 -1°    0.06
4          C1-O2-C3-C4 0°; C4-C5-O6-C7 -139°; C5-O6-C7-C8 -147°; C17-C18-C19-C20 119°  0.08
5          C1-O2-C3-C4 -2°; C4-C5-O6-C7 50°; C5-O6-C7-C8 33°; C17-C18-C19-C20 0°       0.86